Computed molecules in contact (isolated molecules, best geometry found, against the relaxed molecules far apart, ±0.4 kJ/mol)

pair,energy gained on contact (kJ/mol),closest contact
NCCO[SiH2]N with fluorobenzene (Fc1ccccc1),17,H···F 2.26 Å
CC[C@@H]1CCO1 with chlorobenzene (Clc1ccccc1),19,O···H 2.28 Å